# Tautomeric equilibria (calculated, isolated molecules, 298.15 K, machine-learned potential, ±0.5 kcal/mol)

tautomer A: tautomer B; ΔH (A to B) (kcal/mol); ΔG (A to B) (kcal/mol); B at equilibrium (%)
- C=C(O)Nc1cscc1Br: CC(=O)Nc1cscc1Br; -25.5; -25.9; >99
- CC(O)=Nc1cscc1Br: CC(=O)Nc1cscc1Br; -12.0; -12.4; >99
- CC(O)=Nc1cscc1C: CC(=O)Nc1cscc1C; -10.5; -10.9; >99
- C=C(O)Nc1cscc1C: CC(=O)Nc1cscc1C; -24.7; -25.3; >99
- C=C(O)Nc1cscc1C(F)(F)F: CC(=O)Nc1cscc1C(F)(F)F; -23.5; -23.9; >99
- CC(O)=Nc1cscc1CN: CC(=O)Nc1cscc1CN; -11.8; -12.7; >99
- C=C(O)Nc1cscc1CN: CC(=O)Nc1cscc1CN; -25.3; -25.8; >99
- C=C(O)Nc1cscc1CO: CC(=O)Nc1cscc1CO; -26.4; -26.8; >99
- CC(O)=Nc1cscc1CO: CC(=O)Nc1cscc1CO; -11.6; -12.2; >99
- CC(O)=Nc1cscc1F: CC(=O)Nc1cscc1F; -13.1; -13.6; >99
- C=C(O)Nc1cscc1F: CC(=O)Nc1cscc1F; -25.4; -25.8; >99